**Reaction thermochemistry, computed (isolated molecules, 298.15 K, ±1.8 to 4 kJ/mol)**

reaction: type | reaction enthalpy (kJ/mol)
- CC(C)C1CCN(CO)C(=O)C1 + C -> CC1CCN(CO)C(=O)C1 + CCC: exchange of groups with methane | 12
- CC(C)C1CCN(CO)C(=O)C1 + C -> CC + CCC1CCN(CO)C(=O)C1: exchange of groups with methane | 14
- NC1(Br)CCCN1 + ClCl -> NC1(Br)CCC(Cl)N1 + Cl: chlorination of a saturated carbon | -142
- NC1(Br)CCCN1 + Cl -> NC1(Cl)CCCN1 + Br: exchange of bromine for chlorine | 9
- C=C(CF)COC=C[Si](C)(C)C + [H][H] -> CC(CF)COC=C[Si](C)(C)C: hydrogenation of the C=C bond | -127
- C=C(CF)COC=C[Si](C)(C)C + O -> C[Si](C)(C)C=COCC(CO)CF: addition of water to the C=C bond | -36
- CC(=O)CC=Cc1cccc(C(C)(C)C)c1 + O -> CC(=O)CC(O)Cc1cccc(C(C)(C)C)c1: addition of water to the C=C bond | -50
- CC(=O)CC=Cc1cccc(C(C)(C)C)c1 + O -> CC(O)(O)CC=Cc1cccc(C(C)(C)C)c1: hydration of the carbonyl group | -27
- COC1CC(Br)CCC1=O + NO -> COC1CC(Br)CCC1=NO + O: oxime formation | -55
- COC1CC(Br)CCC1=O + N -> COC1CC(N)CCC1=O + Br: exchange of bromine for amino | 20
- CC(C)N1CCC(C=O)CC1 + CO -> COC(O)C1CCN(C(C)C)CC1: addition of methanol to the carbonyl group | -51
- CC(C)N1CCC(C=O)CC1 + NO -> CC(C)N1CCC(C=NO)CC1 + O: oxime formation | -51
- NC(CO)C(=O)NCC1CC1 + C -> CCO + NCC(=O)NCC1CC1: exchange of groups with methane | 35
- NC(CO)C(=O)NCC1CC1 + C -> CC1CC1 + CNC(=O)C(N)CO: exchange of groups with methane | 20
- C#Cc1cccc(CCC(=O)OC)c1 + [H][H] -> C=Cc1cccc(CCC(=O)OC)c1: hydrogenation of the C#C bond to C=C | -171
- C#Cc1cccc(CCC(=O)OC)c1 + O[N+](=O)[O-] -> C#Cc1cccc(CCC(=O)OC)c1[N+](=O)[O-] + O: nitration of the aromatic ring with nitric acid | -108
- CC#CC=NC + [H][H] -> CC#CCNC: hydrogenation of the C=N bond | -83
- CC#CC=NC + C -> C#CC + CC=NC: exchange of groups with methane | 17
- CC(C)(C)N1CCC(C2CC2)CC1=O + ClCl -> CC(C)(C)N1CCC(Cl)(C2CC2)CC1=O + Cl: chlorination of a saturated carbon | -136
- CC(C)(C)N1CCC(C2CC2)CC1=O + ClCl -> CC(C)(CCl)N1CCC(C2CC2)CC1=O + Cl: chlorination of a saturated carbon | -125
- CC(=O)Nc1ccc2ccc(C3CC3)nc2c1 + C -> CC + O=CNc1ccc2ccc(C3CC3)nc2c1: exchange of groups with methane | 42
- CC(=O)Nc1ccc2ccc(C3CC3)nc2c1 + O[N+](=O)[O-] -> CC(=O)Nc1ccc2cc([N+](=O)[O-])c(C3CC3)nc2c1 + O: nitration of the aromatic ring with nitric acid | -108
- CCC(O)CC(C)C -> CC=CCC(C)C + O: loss of water | 39
- CCC(O)CC(C)C + ClCl -> CC(C)CC(O)CCCl + Cl: chlorination of a saturated carbon | -117